Distorted molecules, calculated positions (Å) and forces (kcal/mol/Å, ±0.2). Atoms in the order of the SMILES, hydrogens last

CC#C/C(C)=C\P(C)C:

Energy above the relaxed shape: 18.9 kcal/mol

atom x y z Fx Fy Fz
C1 1.504 3.428 0.074 -0.2 -0.3 -0.9
C2 1.165 2.070 0.482 0.1 0.9 0.4
C3 0.858 0.948 0.814 0.0 -2.7 0.5
C4 0.503 -0.376 1.225 10.8 3.4 7.7
C5 1.332 -0.981 2.322 -0.8 0.0 0.1
C6 -0.522 -1.024 0.638 79.2 -71.5 95.1
P7 -1.436 -0.396 -0.514 -112.1 68.6 -150.0
C8 -0.395 -0.413 -2.093 5.8 -1.5 19.9
C9 -2.591 -1.790 -1.029 14.0 1.8 18.5
H10 0.859 4.149 0.573 -0.1 0.1 0.2
H11 2.536 3.663 0.325 0.3 -0.1 0.3
H12 1.378 3.550 -1.001 -0.1 -0.2 0.2
H13 0.979 -1.982 2.563 0.1 0.2 -0.1
H14 2.378 -1.039 2.023 0.1 -0.2 0.0
H15 1.285 -0.363 3.218 0.2 0.4 0.2
H16 -0.764 -2.021 0.996 3.5 -0.9 4.9
H17 0.425 0.283 -1.927 2.5 -0.6 -2.5
H18 -0.919 -0.119 -3.004 -6.7 0.4 7.7
H19 0.007 -1.419 -2.216 1.8 0.1 -2.5
H20 -3.267 -1.973 -0.196 -1.4 -3.2 -0.4
H21 -1.988 -2.682 -1.204 -2.7 -3.1 -1.0
H22 -3.196 -1.595 -1.914 5.7 8.2 1.5

CC#CCSCO:

Energy above the relaxed shape: 5.6 kcal/mol

atom x y z Fx Fy Fz
C1 1.587 0.789 2.513 29.4 -18.0 -77.2
C2 0.537 0.171 1.637 17.4 12.8 18.5
C3 -0.360 -0.300 0.983 11.6 2.8 5.1
C4 -1.372 -0.859 0.130 -17.8 10.3 -12.4
S5 -0.698 -1.660 -1.364 1.7 11.3 -2.6
C6 0.013 -0.181 -2.178 -27.4 21.9 44.6
O7 -0.958 0.781 -2.568 6.1 -5.5 4.9
H8 1.132 1.233 3.340 -8.4 15.1 31.4
H9 2.349 0.021 2.756 -14.7 9.8 6.8
H10 2.172 1.548 1.885 -22.8 -17.7 23.3
H11 -2.092 -0.067 -0.160 9.7 -10.1 -0.9
H12 -1.947 -1.615 0.648 -1.0 -6.4 1.3
H13 0.531 -0.546 -3.005 24.6 -14.8 -29.9
H14 0.670 0.347 -1.459 -6.5 -10.4 -11.3
H15 -1.580 0.343 -3.150 -1.9 -1.3 -1.6